## Computed conformers (gas phase, atoms numbered as in the SMILES, hydrogens last, machine-learned potential, ±0.4 kJ/mol)

### C#C[C@@]12CC[C@@H](/C(=N/c3ccccc3)NN)CS[C@H]1C[C@H]2P(C)C

conformer  shape                                                                                                energy above the lowest (kJ/mol)
1          C5-C6-C7-N8 15°; C7-N8-C9-C10 -105°; C6-C7-N15-N16 24°; C7-N15-N16-H37 50°; C20-C21-P22-C23 173°     0.00
2          C5-C6-C7-N8 96°; C7-N8-C9-C10 -82°; C6-C7-N15-N16 11°; C7-N15-N16-H37 -133°; C20-C21-P22-C23 173°    0.78
3          C5-C6-C7-N8 32°; C7-N8-C9-C10 100°; C6-C7-N15-N16 -13°; C7-N15-N16-H37 -102°; C20-C21-P22-C23 -85°   2.13
4          C5-C6-C7-N8 104°; C7-N8-C9-C10 -82°; C6-C7-N15-N16 -25°; C7-N15-N16-H37 75°; C20-C21-P22-C23 -79°    4.18
5          C5-C6-C7-N8 -122°; C7-N8-C9-C10 -121°; C6-C7-N15-N16 -157°; C7-N15-N16-H37 36°; C20-C21-P22-C23 22°  6.12

### CN1CCO[C@@H](C=O)C1

conformer  shape                                                       energy above the lowest (kJ/mol)
1          O5-C6-C7-O8 167°; C1 on N2 equatorial; C7 on C6 equatorial  0.00
2          O5-C6-C7-O8 172°; C1 on N2 equatorial; C7 on C6 axial       4.32
3          O5-C6-C7-O8 3°; C1 on N2 equatorial; C7 on C6 equatorial    10.89
4          O5-C6-C7-O8 7°; C1 on N2 axial; C7 on C6 equatorial         26.18

### C/C(=C\c1ccc([N+](=O)[O-])cc1)c1ccco1

conformer  shape                                                    energy above the lowest (kJ/mol)
1          C2-C3-C4-C5 38°; C6-C7-N8-O9 179°; C1-C2-C13-C14 -2°     0.00
2          C2-C3-C4-C5 -145°; C6-C7-N8-O9 0°; C1-C2-C13-C14 -160°   6.64
3          C2-C3-C4-C5 -146°; C6-C7-N8-O9 179°; C1-C2-C13-C14 176°  7.58

### O=C(O)N(C(=O)O)[N+](=O)[O-]

conformer  shape                                                                                                                                                         energy above the lowest (kJ/mol)
1          O1-C2-O3-H11 0°; O1-C2-N4-C5 -2°; C2-N4-C5-O6 -178°; N4-C5-O7-H12 -1°; C2-N4-N8-O9 -92°; hydrogen bond O7-H···O1 1.74 Å                                       0.00
2          O1-C2-O3-H11 169°; O1-C2-N4-C5 -18°; C2-N4-C5-O6 -160°; N4-C5-O7-H12 -4°; C2-N4-N8-O9 -142°; hydrogen bond O3-H···O10 1.70 Å; hydrogen bond O7-H···O1 1.65 Å  8.33
3          O1-C2-O3-H11 179°; O1-C2-N4-C5 -6°; C2-N4-C5-O6 -89°; N4-C5-O7-H12 -178°; C2-N4-N8-O9 179°; hydrogen bond O3-H···O10 1.71 Å                                   16.58
4          O1-C2-O3-H11 0°; O1-C2-N4-C5 177°; C2-N4-C5-O6 2°; N4-C5-O7-H12 180°; C2-N4-N8-O9 -91°                                                                        18.61
5          O1-C2-O3-H11 0°; O1-C2-N4-C5 0°; C2-N4-C5-O6 -1°; N4-C5-O7-H12 180°; C2-N4-N8-O9 91°                                                                          21.41

### NC(=O)Nc1ccc(C(F)(F)F)cc1

conformer  shape                                                                     energy above the lowest (kJ/mol)
1          H15-N1-C2-O3 -13°; N1-C2-N4-C5 179°; C2-N4-C5-C6 -170°; C7-C8-C9-F10 33°  0.00
2          H15-N1-C2-O3 -14°; N1-C2-N4-C5 0°; C2-N4-C5-C6 -142°; C7-C8-C9-F10 18°    3.95

### CN(C)NC(=S)NN(C)C

conformer  shape                                                                     energy above the lowest (kJ/mol)
1          C1-N2-N4-C5 -93°; N2-N4-C5-S6 163°; N4-C5-N7-N8 -174°; C5-N7-N8-C9 62°    0.00
2          C1-N2-N4-C5 -88°; N2-N4-C5-S6 162°; N4-C5-N7-N8 -169°; C5-N7-N8-C9 -151°  3.20
3          C1-N2-N4-C5 -104°; N2-N4-C5-S6 147°; N4-C5-N7-N8 -33°; C5-N7-N8-C9 134°   9.82